## Enthalpies of homolysis (calculated, gas phase, 298.15 K, ±0.5 kcal/mol)

### C1NCC2OCCC2N1

bond: radicals formed | enthalpy of homolysis (kcal/mol)
- C-H: [CH]1NCC2OCCC2N1 + hydrogen atom ([H]) | 93.0
- N-H: C1[N]CC2OCCC2N1 + hydrogen atom ([H]) | 97.4
- C-H: [CH]1NCNC2CCOC12 + hydrogen atom ([H]) | 92.2
- C-H: C1NC[C]2OCCC2N1 + hydrogen atom ([H]) | 94.2
- C-H: [CH]1CC2NCNCC2O1 + hydrogen atom ([H]) | 94.7
- C-H: [CH]1COC2CNCNC12 + hydrogen atom ([H]) | 98.8
- C-H: C1NCC2OCC[C]2N1 + hydrogen atom ([H]) | 94.5
- N-H: C1[N]C2CCOC2CN1 + hydrogen atom ([H]) | 95.5

### C1NCC2SCCC2N1

- C-H: [CH]1NCC2SCCC2N1 + hydrogen atom ([H]) | 94.4
- N-H: C1[N]CC2SCCC2N1 + hydrogen atom ([H]) | 98.5
- C-H: [CH]1NCNC2CCSC12 + hydrogen atom ([H]) | 91.8
- C-H: C1NC[C]2SCCC2N1 + hydrogen atom ([H]) | 92.7
- C-H: [CH]1CC2NCNCC2S1 + hydrogen atom ([H]) | 90.9
- C-H: [CH]1CSC2CNCNC12 + hydrogen atom ([H]) | 99.7
- C-H: C1NCC2SCC[C]2N1 + hydrogen atom ([H]) | 92.4
- N-H: C1[N]C2CCSC2CN1 + hydrogen atom ([H]) | 96.0

### C1NCC2SCSC2O1

- C-H: [CH]1NCC2SCSC2O1 + hydrogen atom ([H]) | 97.7
- N-H: C1[N]CC2SCSC2O1 + hydrogen atom ([H]) | 99.5
- C-H: [CH]1NCOC2SCSC12 + hydrogen atom ([H]) | 95.2
- C-H: C1NC[C]2SCSC2O1 + hydrogen atom ([H]) | 92.9
- C-H: [CH]1SC2CNCOC2S1 + hydrogen atom ([H]) | 88.4
- C-H: C1NCC2SCS[C]2O1 + hydrogen atom ([H]) | 92.7

### C1NCc2nn[nH]c2O1

- C-H: [CH]1NCc2nn[nH]c2O1 + hydrogen atom ([H]) | 97.0
- N-H: C1[N]Cc2nn[nH]c2O1 + hydrogen atom ([H]) | 101.0
- C-H: [CH]1NCOc2[nH]nnc21 + hydrogen atom ([H]) | 87.9
- N-H: C1NCC2=C([N]N=N2)O1 + hydrogen atom ([H]) | 93.3